## Bond lengths and angles (calculated, gas phase, atoms numbered as in the SMILES, hydrogens last)

### O=S(=O)(Nc1ccccc1)c1cnsc1C(F)F

bond	length (Å)
O1=S2	1.426
S2=O3	1.421
S2-N4	1.641
N4-C5	1.428
C5:C6	1.392
C6:C7	1.390
C7:C8	1.391
C8:C9	1.390
C9:C10	1.390
S2-C11	1.753
C11:C12	1.417
C12:N13	1.318
N13:S14	1.639
S14:C15	1.698
C15-C16	1.495
C16-F17	1.366
C16-F18	1.353
C10:C5	1.392
C15:C11	1.375

angle	value (degrees)
O1-S2-O3	122.4
O1-S2-N4	105.4
O1-S2-C11	108.0
O3-S2-N4	108.5
O3-S2-C11	106.4
N4-S2-C11	105.0
S2-N4-C5	119.0
N4-C5-C6	120.1
N4-C5-C10	119.3
C6-C5-C10	120.6
C5-C6-C7	119.2
C6-C7-C8	120.6
C7-C8-C9	119.8
C8-C9-C10	120.1

### O=S(=O)(Nc1ccccc1)c1nnnc2ccncc12

bond	length (Å)
O1=S2	1.422
S2=O3	1.423
S2-N4	1.623
N4-C5	1.432
C5:C6	1.391
C6:C7	1.390
C7:C8	1.391
C8:C9	1.390
C9:C10	1.390
S2-C11	1.799
C11:N12	1.304
N12:N13	1.375
N13:N14	1.279
N14:C15	1.374
C15:C16	1.405
C16:C17	1.371
C17:N18	1.359
N18:C19	1.314
C19:C20	1.420
C10:C5	1.392
C20:C11	1.415
C20:C15	1.398

angle	value (degrees)
O1-S2-O3	122.0
O1-S2-N4	107.1
O1-S2-C11	105.8
O3-S2-N4	108.9
O3-S2-C11	106.7
N4-S2-C11	105.1
S2-N4-C5	120.9
N4-C5-C6	119.9
N4-C5-C10	119.3
C6-C5-C10	120.8
C5-C6-C7	119.2
C6-C7-C8	120.5
C7-C8-C9	119.8
C8-C9-C10	120.2

### O=S(=O)(Nc1ccccc1)c1nnsn1

bond	length (Å)
O1=S2	1.416
S2=O3	1.420
S2-N4	1.629
N4-C5	1.430
C5:C6	1.392
C6:C7	1.390
C7:C8	1.390
C8:C9	1.391
C9:C10	1.389
S2-C11	1.784
C11:N12	1.367
N12:N13	1.294
N13:S14	1.655
S14:N15	1.617
C10:C5	1.391
N15:C11	1.313

angle	value (degrees)
O1-S2-O3	123.0
O1-S2-N4	109.4
O1-S2-C11	106.6
O3-S2-N4	106.3
O3-S2-C11	106.6
N4-S2-C11	103.2
S2-N4-C5	120.5
N4-C5-C6	119.2
N4-C5-C10	120.1
C6-C5-C10	120.7
C5-C6-C7	119.6
C6-C7-C8	120.1
C7-C8-C9	119.8
C8-C9-C10	120.6

### O=S(=O)(Nc1ccccc1Cl)[C@H](CCn1ccnn1)c1nnc[nH]1

bond	length (Å)
O1=S2	1.421
S2=O3	1.434
S2-N4	1.643
N4-C5	1.418
C5:C6	1.394
C6:C7	1.388
C7:C8	1.390
C8:C9	1.389
C9:C10	1.387
C10-Cl11	1.732
S2-C12	1.791
C12-C13	1.532
C13-C14	1.526
C14-N15	1.449
N15:C16	1.352
C16:C17	1.372
C17:N18	1.360
N18:N19	1.304
C12-C20	1.491
C20:N21	1.311
N21:N22	1.381
N22:C23	1.306
C23:N24	1.360
C10:C5	1.397
N19:N15	1.343
N24:C20	1.360

angle	value (degrees)
O1-S2-O3	120.9
O1-S2-N4	109.3
O1-S2-C12	107.2
O3-S2-N4	105.2
O3-S2-C12	108.9
N4-S2-C12	104.2
S2-N4-C5	120.2
N4-C5-C6	121.2
N4-C5-C10	119.7
C6-C5-C10	119.1
C5-C6-C7	120.0
C6-C7-C8	120.5
C7-C8-C9	120.0
C8-C9-C10	119.5

### O=S(=O)(Nc1ccccc1Cl)C1CCCCCC1

bond	length (Å)
O1=S2	1.427
S2=O3	1.427
S2-N4	1.653
N4-C5	1.406
C5:C6	1.397
C6:C7	1.388
C7:C8	1.391
C8:C9	1.388
C9:C10	1.388
C10-Cl11	1.735
S2-C12	1.791
C12-C13	1.532
C13-C14	1.531
C14-C15	1.529
C15-C16	1.530
C16-C17	1.529
C17-C18	1.530
C10:C5	1.399
C18-C12	1.525

angle	value (degrees)
O1-S2-O3	121.0
O1-S2-N4	108.0
O1-S2-C12	107.6
O3-S2-N4	104.3
O3-S2-C12	109.3
N4-S2-C12	105.6
S2-N4-C5	123.5
N4-C5-C6	122.0
N4-C5-C10	119.7
C6-C5-C10	118.2
C5-C6-C7	120.3
C6-C7-C8	120.8
C7-C8-C9	119.5
C8-C9-C10	119.6

### O=S(=O)(Nc1ccccc1F)[C@H]1N[C@H]2CCSC[C@@H]12

bond	length (Å)
O1=S2	1.424
S2=O3	1.427
S2-N4	1.655
N4-C5	1.415
C5:C6	1.394
C6:C7	1.390
C7:C8	1.391
C8:C9	1.390
C9:C10	1.380
C10-F11	1.350
S2-C12	1.790
C12-N13	1.460
N13-C14	1.485
C14-C15	1.513
C15-C16	1.522
C16-S17	1.831
S17-C18	1.814
C18-C19	1.514
C10:C5	1.391
C19-C12	1.551
C19-C14	1.552

angle	value (degrees)
O1-S2-O3	121.6
O1-S2-N4	104.8
O1-S2-C12	111.1
O3-S2-N4	108.4
O3-S2-C12	106.7
N4-S2-C12	102.6
S2-N4-C5	120.5
N4-C5-C6	122.4
N4-C5-C10	119.5
C6-C5-C10	118.0
C5-C6-C7	120.0
C6-C7-C8	120.7
C7-C8-C9	119.9
C8-C9-C10	118.4